# Conformers (calculated, gas phase, atoms numbered as in the SMILES, hydrogens last, from a machine-learned potential, ±0.1 kcal/mol)

## C=C[C@@H](CO)OC/C=C/B(O)O

| conformer | shape | energy above the lowest (kcal/mol) |
| --- | --- | --- |
| 1 | C1-C2-C3-C4 117°; C2-C3-C4-O5 178°; C3-C4-O5-H19 -50°; C2-C3-O6-C7 72°; C3-O6-C7-C8 -180° | 0.00 |
| 2 | C1-C2-C3-C4 118°; C2-C3-C4-O5 178°; C3-C4-O5-H19 -50°; C2-C3-O6-C7 74°; C3-O6-C7-C8 -178° | 0.11 |
| 3 | C1-C2-C3-C4 -103°; C2-C3-C4-O5 -176°; C3-C4-O5-H19 -53°; C2-C3-O6-C7 80°; C3-O6-C7-C8 -174° | 0.47 |

## C=C[C@@H](CO)OC/C=C\B(O)O

| conformer | shape | energy above the lowest (kcal/mol) |
| --- | --- | --- |
| 1 | C1-C2-C3-C4 109°; C2-C3-C4-O5 -65°; C3-C4-O5-H19 57°; C2-C3-O6-C7 68°; C3-O6-C7-C8 65°; hydrogen bond O11-H···O6 1.77 Å | 0.00 |
| 2 | C1-C2-C3-C4 105°; C2-C3-C4-O5 -63°; C3-C4-O5-H19 58°; C2-C3-O6-C7 67°; C3-O6-C7-C8 175°; hydrogen bond O11-H···O6 1.80 Å | 0.48 |
| 3 | C1-C2-C3-C4 104°; C2-C3-C4-O5 -65°; C3-C4-O5-H19 59°; C2-C3-O6-C7 67°; C3-O6-C7-C8 175°; hydrogen bond O11-H···O6 1.84 Å | 2.56 |

## C#CCC(CCF)(OC)OC

| conformer | shape | energy above the lowest (kcal/mol) |
| --- | --- | --- |
| 1 | C2-C3-C4-C5 -57°; C3-C4-C5-C6 -56°; C4-C5-C6-F7 -70°; C3-C4-O8-C9 179°; C3-C4-O10-C11 55° | 0.00 |
| 2 | C2-C3-C4-C5 55°; C3-C4-C5-C6 65°; C4-C5-C6-F7 -71°; C3-C4-O8-C9 180°; C3-C4-O10-C11 57° | 0.66 |
| 3 | C2-C3-C4-C5 163°; C3-C4-C5-C6 59°; C4-C5-C6-F7 -74°; C3-C4-O8-C9 -180°; C3-C4-O10-C11 57° | 1.76 |
| 4 | C2-C3-C4-C5 -65°; C3-C4-C5-C6 -173°; C4-C5-C6-F7 86°; C3-C4-O8-C9 58°; C3-C4-O10-C11 57° | 2.85 |
| 5 | C2-C3-C4-C5 78°; C3-C4-C5-C6 -52°; C4-C5-C6-F7 -70°; C3-C4-O8-C9 -53°; C3-C4-O10-C11 -180° | 3.03 |

## O=C1C[C@@H](C2CC2)CCN1F

| conformer | shape | energy above the lowest (kcal/mol) |
| --- | --- | --- |
| 1 | C3-C4-C5-C6 -84° | 0.00 |
| 2 | C3-C4-C5-C6 47° | 1.63 |
| 3 | C3-C4-C5-C6 -84° | 2.65 |
| 4 | C3-C4-C5-C6 -82° | 4.47 |
| 5 | C3-C4-C5-C6 166° | 6.51 |

## O/N=C/c1[nH]ncc1NO

| conformer | shape | energy above the lowest (kcal/mol) |
| --- | --- | --- |
| 1 | H11-O1-N2-C3 179°; N2-C3-C4-N5 -3°; C7-C8-N9-O10 71°; C8-N9-O10-H16 120° | 0.00 |
| 2 | H11-O1-N2-C3 178°; N2-C3-C4-N5 178°; C7-C8-N9-O10 39°; C8-N9-O10-H16 -126° | 0.01 |
| 3 | H11-O1-N2-C3 -180°; N2-C3-C4-N5 -3°; C7-C8-N9-O10 -145°; C8-N9-O10-H16 -133° | 0.40 |
| 4 | H11-O1-N2-C3 179°; N2-C3-C4-N5 -175°; C7-C8-N9-O10 120°; C8-N9-O10-H16 88°; hydrogen bond O10-H···N2 2.06 Å | 0.56 |

## CC(=O)O[C@@H]1NC(=O)[C@@H]1OC(C)=O

| conformer | shape | energy above the lowest (kcal/mol) |
| --- | --- | --- |
| 1 | C1-C2-O4-C5 -177°; C2-O4-C5-N6 -72°; C7-C9-O10-C11 -175°; C9-O10-C11-C12 179° | 0.00 |
| 2 | C1-C2-O4-C5 -179°; C2-O4-C5-N6 174°; C7-C9-O10-C11 143°; C9-O10-C11-C12 173° | 1.69 |
| 3 | C1-C2-O4-C5 178°; C2-O4-C5-N6 -67°; C7-C9-O10-C11 -32°; C9-O10-C11-C12 180° | 2.13 |